Enthalpies of homolysis, computed (gas phase, 298.15 K, some bonds left out, machine-learned potential, ±0.5 kcal/mol)

CCc1coc(Br)n1:

{"bond": "C-C", "radicals_formed": "[CH3] + [CH2]c1coc(Br)n1", "enthalpy_of_homolysis_kcal_per_mol": 79.2}
{"bond": "C-C", "radicals_formed": "[CH2]C + Brc1n[c]co1", "enthalpy_of_homolysis_kcal_per_mol": 111.3}
{"bond": "C-Br", "radicals_formed": "CCc1co[c]n1 + [Br]", "enthalpy_of_homolysis_kcal_per_mol": 84.0}
{"bond": "C-H", "radicals_formed": "[CH2]Cc1coc(Br)n1 + [H]", "enthalpy_of_homolysis_kcal_per_mol": 102.2}
{"bond": "C-H", "radicals_formed": "C[CH]c1coc(Br)n1 + [H]", "enthalpy_of_homolysis_kcal_per_mol": 88.4}
{"bond": "C-H", "radicals_formed": "CCc1[c]oc(Br)n1 + [H]", "enthalpy_of_homolysis_kcal_per_mol": 121.7}

NC(=O)CO[N+](=O)[O-]:

{"bond": "C-N", "radicals_formed": "[NH2] + O=[C]CO[N+](=O)[O-]", "enthalpy_of_homolysis_kcal_per_mol": 100.8}
{"bond": "C-C", "radicals_formed": "N[C]=O + [CH2]O[N+](=O)[O-]", "enthalpy_of_homolysis_kcal_per_mol": 85.5}
{"bond": "C-O", "radicals_formed": "[CH2]C(N)=O + [O][N+](=O)[O-]", "enthalpy_of_homolysis_kcal_per_mol": 77.6}
{"bond": "N-H", "radicals_formed": "[NH]C(=O)CO[N+](=O)[O-] + [H]", "enthalpy_of_homolysis_kcal_per_mol": 113.8}
{"bond": "N-O", "radicals_formed": "NC(=O)C[O] + O=[N+][O-]", "enthalpy_of_homolysis_kcal_per_mol": 38.5}